Computed conformers (isolated molecules, atoms numbered as in the SMILES, hydrogens last, machine-learned potential, ±0.4 kJ/mol)

CCO[C@@H](CO)c1cnnc([C@@H](O)C(=O)C[P@](C)CN(C)C)n1:

| conformer | shape | ΔE (kJ/mol) |
| --- | --- | --- |
| 1 | C1-C2-O3-C4 68°; C2-O3-C4-C5 146°; O3-C4-C5-O6 -60°; C4-C5-O6-H32 55°; O3-C4-C7-C8 -29° | 0.0 |
| 2 | C1-C2-O3-C4 69°; C2-O3-C4-C5 146°; O3-C4-C5-O6 -60°; C4-C5-O6-H32 56°; O3-C4-C7-C8 -29°; hydrogen bond O13-H···N23 2.15 Å | 0.9 |
| 3 | C1-C2-O3-C4 -79°; C2-O3-C4-C5 170°; O3-C4-C5-O6 61°; C4-C5-O6-H32 -52°; O3-C4-C7-C8 163°; hydrogen bond O13-H···N23 2.08 Å | 2.6 |
| 4 | C1-C2-O3-C4 79°; C2-O3-C4-C5 104°; O3-C4-C5-O6 -69°; C4-C5-O6-H32 168°; O3-C4-C7-C8 -4°; hydrogen bond O13-H···N20 1.80 Å | 7.1 |
| 5 | C1-C2-O3-C4 67°; C2-O3-C4-C5 150°; O3-C4-C5-O6 62°; C4-C5-O6-H32 -50°; O3-C4-C7-C8 163°; hydrogen bond O13-H···N20 1.77 Å | 9.4 |

CN(CCF)C(=O)Cc1ccc(Cl)cc1:

| conformer | shape | ΔE (kJ/mol) |
| --- | --- | --- |
| 1 | C1-N2-C3-C4 90°; N2-C3-C4-F5 -62°; C1-N2-C6-O7 -174°; N2-C6-C8-C9 80°; C6-C8-C9-C10 48° | 0.0 |
| 2 | C1-N2-C3-C4 86°; N2-C3-C4-F5 -64°; C1-N2-C6-O7 -169°; N2-C6-C8-C9 -78°; C6-C8-C9-C10 -47° | 0.1 |
| 3 | C1-N2-C3-C4 97°; N2-C3-C4-F5 -64°; C1-N2-C6-O7 -179°; N2-C6-C8-C9 72°; C6-C8-C9-C10 44° | 0.5 |
| 4 | C1-N2-C3-C4 73°; N2-C3-C4-F5 -68°; C1-N2-C6-O7 0°; N2-C6-C8-C9 77°; C6-C8-C9-C10 -131° | 3.2 |
| 5 | C1-N2-C3-C4 83°; N2-C3-C4-F5 68°; C1-N2-C6-O7 0°; N2-C6-C8-C9 -81°; C6-C8-C9-C10 134° | 4.3 |